Vibrations of O[C@@H](C[C@@H]1CO1)C1CC1, C7H12O2 (computed, gas phase, harmonic):

Frequencies (harmonic, cm-1): 60, 78, 120, 144, 218, 288, 333, 380, 457, 465, 502, 541, 776, 782, 834, 858, 887, 895, 946, 953, 971, 1032, 1051, 1074, 1093, 1105, 1134, 1136, 1164, 1181, 1195, 1201, 1224, 1257, 1290, 1301, 1324, 1366, 1385, 1450, 1474, 1475, 1484, 1523, 1534, 2953, 3041, 3093, 3118, 3131, 3140, 3152, 3164, 3215, 3229, 3245, 3781
Zero-point energy: 114.7 kcal/mol
Entropy at 298.15 K (vibrations below 60 cm^-1 counted as 60): 396.3 J/(mol K)
Rotational constants (GHz): 4.407, 0.826, 0.742